Electron affinities of radicals (computed, isolated molecules, 298.15 K, machine-learned potential, ±2 kJ/mol)

radical,anion,electron affinity (kJ/mol)
[C]#CCC(Br)CO,[C-]#CCC(Br)CO,336.0
C#CCC(Br)C[O],C#CCC(Br)C[O-],250.5
[CH2]C(=O)N(C)CCOC,[CH2-]C(=O)N(C)CCOC,152.6
NCC1CC[C]1C(N)=O,NCC1CC[C-]1C(N)=O,145.8
[NH]C(=O)C1CCC1CN,[NH-]C(=O)C1CCC1CN,294.7